Computed heats of reaction (isolated molecules, 298.15 K, from a machine-learned potential, ±3 kJ/mol)

| reaction | reaction enthalpy (kJ/mol) |
| --- | --- |
| C=CC(CC(C)=O)OC(C)=N + hydrogen bromide (Br) → CC(=N)OC(CC(C)=O)C(C)Br | -86 |
| C=CC(CC(C)=O)OC(C)=N + methylamine (CN) → C=CC(CC(C)=NC)OC(C)=N + water (O) | -2 |
| C=CC(CC(C)=O)OC(C)=N + water (O) → CC(=N)OC(CC(C)=O)C(C)O | -62 |
| C=CC(CC(C)=O)OC(C)=N + hydrogen ([H][H]) → C=CC(CC(C)=O)OC(C)N | -60 |
| C=CC(CCl)OC(C)=N + chlorine (ClCl) → C=CC(CCl)OC(=N)CCl + hydrogen chloride (Cl) | -109 |
| C=CC(CCl)OC(C)=N + chlorine (ClCl) → C=CC(OC(C)=N)C(Cl)Cl + hydrogen chloride (Cl) | -111 |
| C=CC(CCl)OC(C)=N + water (O) → CC(=N)OC(CCl)C(C)O | -60 |
| C=CC(CCl)OC(C)=N + methane (C) → propene (C=CC) + CC(=N)OCCCl | 18 |
| C=CC(CN)OC(C)=N + chlorine (ClCl) → C=CC(CN)OC(=N)CCl + hydrogen chloride (Cl) | -108 |
| C=CC(CN)OC(C)=N + 1,3-butadiene (C=CC=C) → CC(=N)OC(CN)C1CC=CCC1 | -168 |
| C=CC(CN)OC(C)=N + hydrogen bromide (Br) → CC(=N)OC(CN)CCBr | -76 |
| C=CC(CN)OC(C)=N + water (O) → CC(=N)OC(CN)CCO | -50 |
| C=CC(CO)OC(C)=N + hydrogen bromide (Br) → CC(=N)OC(CO)C(C)Br | -82 |
| C=CC(CO)OC(C)=N + 1,3-butadiene (C=CC=C) → CC(=N)OC(CO)C1CC=CCC1 | -170 |
| C=CC(CO)OC(C)=N + hydrogen bromide (Br) → CC(=N)OC(CO)CCBr | -75 |
| C=CC(CO)OC(C)=N + water (O) → CC(=N)OC(CO)CCO | -32 |
| C=CC(COC)OC(C)=N + hydrogen bromide (Br) → COCC(CCBr)OC(C)=N | -78 |
| C=CC(COC)OC(C)=N + chlorine (ClCl) → C=CC(OC(C)=N)C(Cl)OC + hydrogen chloride (Cl) | -141 |
| C=CC(COC)OC(C)=N + 1,3-butadiene (C=CC=C) → COCC(OC(C)=N)C1CC=CCC1 | -173 |
| C=CC(COC)OC(C)=N + water (O) → COCC(CCO)OC(C)=N | -48 |
| C=CC(Cc1ccccc1)OC(C)=N + water (O) → CC(=N)OC(Cc1ccccc1)C(C)O | -60 |
| C=CC(Cc1ccccc1)OC(C)=N + chlorine (ClCl) → C=CC(Cc1cccc(Cl)c1)OC(C)=N + hydrogen chloride (Cl) | -124 |
| C=CC(Cc1ccccc1)OC(C)=N + hydrogen bromide (Br) → CC(=N)OC(CCBr)Cc1ccccc1 | -78 |
| C=CC(Cc1ccccc1)OC(C)=N + nitric acid (O[N+](=O)[O-]) → C=CC(Cc1ccc([N+](=O)[O-])cc1)OC(C)=N + water (O) | -130 |